**Computed bonds broken and formed (gas phase, 298.15 K, bond dissociation enthalpies in kJ/mol, ±2 kJ/mol)**

C#CN1CCN(C(C)C)CC1 + bromine, BrBr -> C#CN1CCN(C(C)Br)CC1 + bromomethane, CBr; broken C-C in C#CN1CCN(C(C)C)CC1 337.9, Br-Br in bromine, BrBr 192.5; formed C-Br in C#CN1CCN(C(C)Br)CC1 293.4, C-Br in bromomethane, CBr 293.5; ΔH 530.4 - 586.9 = -56.5 kJ/mol

C#CN1CCN(CC)CC1 + hydrogen, [H][H] -> C#CN1CCN(C)CC1 + methane, C; broken C-C in C#CN1CCN(CC)CC1 340.4, H-H in hydrogen, [H][H] 435.4; formed C-H in C#CN1CCN(C)CC1 390.2, C-H in methane, C 438.0; ΔH 775.8 - 828.2 = -52.4 kJ/mol

C#CN1CCN(CN)CC1 + chloromethane, CCl -> methane, C + C#CN1CCN(C(N)Cl)CC1; broken H-C in C#CN1CCN(CN)CC1 385.0, C-Cl in chloromethane, CCl 349.7; formed H-C in methane, C 438.0, C-Cl in C#CN1CCN(C(N)Cl)CC1 350.2; ΔH 734.7 - 788.2 = -53.5 kJ/mol